Heats of reaction, calculated (isolated molecules, 298.15 K, ±0.8 kcal/mol)

reaction	type	ΔH (kcal/mol)	Gibbs energy of reaction (kcal/mol)
O=CCOC(=O)c1cccc([N+](=O)[O-])c1 + chlorine, ClCl → O=CC(Cl)OC(=O)c1cccc([N+](=O)[O-])c1 + hydrogen chloride, Cl	chlorination of a saturated carbon	-25.8	-25.3
O=CCOC(=O)c1cccc([N+](=O)[O-])c1 + water, O → O=C(O)c1cccc([N+](=O)[O-])c1 + O=CCO	hydrolysis of the C(=O)-O bond	0.9	-0.8
O=CCOC(=O)c1cccc([N+](=O)[O-])c1 + water, O → O=C(OCC(O)O)c1cccc([N+](=O)[O-])c1	hydration of the carbonyl group	-9.8	1.8
O=CCOC(=O)c1cccc([N+](=O)[O-])c1 + methane, C → Cc1cccc([N+](=O)[O-])c1 + O=CCOC=O	exchange of groups with methane	8.9	5.6
N#COCc1cnc[nH]1 + chlorine, ClCl → N#COCc1cnc(Cl)[nH]1 + hydrogen chloride, Cl	chlorination of the aromatic ring	-26.7	-26.2
N#COCc1cnc[nH]1 + chlorine, ClCl → N#COC(Cl)c1cnc[nH]1 + hydrogen chloride, Cl	chlorination of a saturated carbon	-26.8	-26.2
N#COCc1cnc[nH]1 + nitric acid, O[N+](=O)[O-] → N#COCc1[nH]cnc1[N+](=O)[O-] + water, O	nitration of the aromatic ring with nitric acid	-26.5	-24.7
N#COCc1cnc[nH]1 + nitric acid, O[N+](=O)[O-] → N#COCc1cnc([N+](=O)[O-])[nH]1 + water, O	nitration of the aromatic ring with nitric acid	-23.7	-22.3